Bond strengths of NCc1ccc(O)[nH]1, calculated (isolated molecules, 298.15 K, ±0.5 kcal/mol)

bond: radicals formed, bond dissociation enthalpy (kcal/mol)
- C-N: amino radical ([NH2]) + [CH2]c1ccc(O)[nH]1, 70.9
- C-C: [CH2]N + Oc1cc[c][nH]1, 105.0
- C-O: NCc1cc[c][nH]1 + hydroxyl radical ([OH]), 115.2
- N-H: [NH]Cc1ccc(O)[nH]1 + hydrogen atom ([H]), 100.7
- C-H: N[CH]c1ccc(O)[nH]1 + hydrogen atom ([H]), 82.6
- C-H: NCc1[c]cc(O)[nH]1 + hydrogen atom ([H]), 119.1
- C-H: NCc1c[c]c(O)[nH]1 + hydrogen atom ([H]), 120.0
- O-H: NCc1ccc([O])[nH]1 + hydrogen atom ([H]), 66.7
- N-H: NCC1=CC=C(O)[N]1 + hydrogen atom ([H]), 79.2